Enthalpies of isomers, computed (isolated molecules, 298.15 K, from a machine-learned potential, ±0.2 kcal/mol)

C7H14NOPS

| isomer | ΔH relative to the lowest isomer listed (kcal/mol) |
| --- | --- |
| CP(C)[C@]12CCS[C@@H]1NCO2 | 18.2 |
| CP(C)[C@]12CCS[C@H]1NCO2 | 0.0 |

C11H19NO5

| isomer | ΔH relative to the lowest isomer listed (kcal/mol) |
| --- | --- |
| CC(=O)N[C@H]1CC[C@H]2COO[C@]2(CO)C[C@@H]1O | 4.3 |
| CC(=O)N[C@H]1CC[C@H]2COO[C@]2(CO)C[C@H]1O | 3.6 |
| CC(=O)N[C@H]1CC[C@@H]2COO[C@]2(CO)C[C@H]1O | 0.0 |
| CC(=O)N[C@H]1CC[C@@H]2COO[C@]2(CO)C[C@@H]1O | 0.0 |

C11H18O3

| isomer | ΔH relative to the lowest isomer listed (kcal/mol) |
| --- | --- |
| C=C[C@H](CC(=O)O)O/C=C\C(C)(C)C | 0.3 |
| C=C[C@H](CC(=O)O)O/C=C/C(C)(C)C | 0.0 |